**Reaction enthalpies from bond strengths, calculated (gas phase, 298.15 K, bond dissociation enthalpies in kcal/mol, from a machine-learned potential, ±0.7 kcal/mol)**

CC(C[Si](C)(C)C)OC(=O)COC(F)(F)F + OO → CC(O)OC(=O)COC(F)(F)F + C[Si](C)(C)CO
Broken: C-C in CC(C[Si](C)(C)C)OC(=O)COC(F)(F)F 87.9, O-O in OO 50.1
Formed: C-O in CC(O)OC(=O)COC(F)(F)F 102.7, C-O in C[Si](C)(C)CO 87.2
ΔH = 138.0 - 189.9 = -51.9 kcal/mol